## Computed geometry (gas phase, Å, at the energy minimum)

37
C12H22ClNO
H -1.32 -2.08 -0.49
Cl 1.59 2.03 2.48
C 0.79 1.57 -0.67
C -0.75 -0.28 -1.61
H 2.93 1.45 -0.89
C -0.51 0.04 -3.08
C 2.10 -0.32 1.12
H 1.37 -0.33 -1.43
H 0.65 2.08 -1.62
C -1.01 -1.28 2.17
H -1.40 -0.19 -3.67
C 0.72 -0.63 0.54
H -1.83 1.59 -1.28
C -1.97 0.51 -1.14
H -2.97 -1.11 2.97
H -0.38 0.62 1.87
H 3.52 1.26 1.44
H -1.88 -2.03 -2.17
H 2.19 -0.76 2.12
H 0.07 2.00 0.02
H 0.32 -0.55 -3.48
O -0.89 -2.47 1.92
C 2.21 1.84 -0.17
H -1.70 -1.25 4.17
H 2.85 -0.81 0.48
H -2.84 0.21 -1.73
H -0.27 1.09 -3.24
C -1.97 -0.79 3.23
H -2.19 0.33 -0.09
C 2.48 1.15 1.16
N -0.34 -0.31 1.50
C 0.55 0.07 -0.82
H -0.19 -2.37 -1.81
C -1.05 -1.78 -1.50
H -1.96 0.29 3.34
H 0.65 -1.71 0.41
H 2.39 2.91 -0.07

Structure: CC(=O)N[C@@H]1C[C@H](Cl)CC[C@@H]1C(C)(C)C

26
C12H12O2
H 1.22 0.90 4.51
H 1.39 3.13 1.50
C 0.60 0.32 -0.23
H 0.75 -2.18 -1.44
H -3.48 -0.42 -3.67
C -1.35 -2.02 -1.45
C 1.51 1.65 3.77
H -3.49 -1.95 -1.77
C -2.56 -1.56 -2.16
H 0.87 -0.86 2.93
C 1.18 1.18 2.38
H 2.58 1.83 3.87
C -2.55 -0.72 -3.21
C 0.02 -1.55 -1.93
H 1.00 2.58 4.00
C 0.60 -0.59 0.83
C 1.17 2.09 1.31
C 0.88 -0.15 2.12
H -1.64 -0.30 -3.60
C 0.88 1.67 0.03
H 0.88 2.36 -0.80
C 0.29 -0.08 -1.63
H 0.35 -1.63 0.66
O -1.45 -2.76 -0.50
H 0.09 -1.67 -3.01
O 0.27 0.74 -2.53

Structure: C=CC(=O)CC(=O)c1ccc(C)cc1

17
C7H5F3N2
H 2.10 -0.31 2.09
C -1.24 0.69 -0.34
H 1.24 -1.82 1.89
C 0.38 -0.17 0.85
F -3.18 0.16 -1.55
C -2.26 1.10 -1.35
C -0.15 -0.13 -0.45
N -1.32 1.08 0.95
F -2.91 2.20 -0.93
N -0.33 0.58 1.69
H 3.87 -1.95 -1.39
H -1.98 1.72 1.35
C 2.48 -1.32 0.29
H 0.23 -0.62 -1.33
C 1.57 -0.92 1.36
C 3.21 -1.66 -0.61
F -1.71 1.37 -2.53

Structure: C#CCc1cc(C(F)(F)F)[nH]n1

21
C8H9NO3
H 0.53 0.57 -1.95
O -0.66 -0.78 0.08
C -0.82 3.32 -0.49
O -0.07 -3.67 0.96
C 1.28 -2.00 -0.12
C -0.02 1.17 -1.24
C -1.47 2.70 0.58
H 0.40 3.03 -2.22
H 1.95 -2.50 -0.82
O 1.87 -3.06 1.92
H -0.88 4.40 -0.61
H -2.04 3.29 1.29
C -0.10 2.55 -1.39
H 1.58 -3.74 2.54
C -1.40 1.33 0.74
H -1.89 0.83 1.56
H 1.82 -1.15 0.30
C -0.67 0.57 -0.18
C 0.92 -2.99 0.96
N 0.13 -1.52 -0.86
H -0.47 -2.32 -1.04

Structure: O=C(O)CNOc1ccccc1

29
C10H14N4O
N -0.59 1.70 -2.56
H -2.61 -0.26 -1.36
C -0.74 0.48 -2.00
C 2.36 -0.05 0.36
N 0.81 0.49 -3.60
H 2.28 -0.50 -0.62
H 1.49 0.52 2.95
H -2.57 1.36 0.42
C 1.15 1.21 2.18
C -0.04 -0.55 0.87
C -1.73 0.21 -0.91
H 3.11 0.74 0.32
H 0.20 1.64 2.50
C 1.02 0.51 0.83
N 0.04 -1.61 1.73
H 0.39 -1.34 -2.57
H 2.73 -0.81 1.06
C -1.05 -2.44 1.57
C 0.17 -0.29 -2.68
C -1.20 -0.71 0.14
H -1.16 -3.33 2.16
C -1.84 -1.90 0.59
H 0.78 -1.76 2.38
N 0.35 1.70 -3.51
O -2.10 1.50 -0.40
H 0.68 1.25 0.10
H 1.89 2.01 2.12
H -1.07 2.55 -2.29
H -2.76 -2.31 0.23

Structure: CC(C)c1[nH]ccc1[C@@H](O)c1cnn[nH]1

31
C11H15N5
H -0.12 -2.63 -1.91
C -1.09 -2.79 -1.43
H -0.34 -4.79 0.26
H -1.78 -2.03 -1.79
N 1.34 4.22 -2.19
H -3.04 -2.21 0.40
C 1.98 5.68 -0.60
N -0.24 -1.04 1.82
C 0.22 0.24 1.93
H 1.58 4.26 0.96
N 0.77 2.35 -0.81
C -0.96 -2.72 0.09
H -2.28 -2.95 1.81
H 1.99 6.17 -2.74
C 0.02 -3.80 0.56
H -0.41 -1.66 2.59
N 1.60 4.50 -0.01
H -0.15 -0.17 -1.33
H 1.01 -3.65 0.12
H 2.32 6.52 -0.03
C -0.45 -1.36 0.49
H 0.44 0.69 2.88
C -2.33 -2.97 0.72
H -1.46 -3.77 -1.72
H -2.71 -3.95 0.42
C -0.11 -0.27 -0.26
N 0.75 2.04 0.42
C 1.22 3.66 -1.01
H 0.13 -3.81 1.64
C 0.31 0.75 0.66
C 1.80 5.48 -1.95

Structure: CC(C)(C)c1cc(/N=N/c2ncc[nH]2)c[nH]1